Enthalpies of homolysis (computed, isolated molecules, 298.15 K, some bonds left out, from a machine-learned potential, ±0.4 kcal/mol):

C#CCCC=[N+]=[N-]

bond: radicals formed | enthalpy of homolysis (kcal/mol)
C-C: [C]#C + [CH2]CC=[N+]=[N-] | 125.4
C-C: C#C[CH2] + [CH2]C=[N+]=[N-] | 60.3
C-C: C#CC[CH2] + [CH]=[N+]=[N-] | 86.7
C-H: [C]#CCCC=[N+]=[N-] + [H] | 133.3
C-H: C#C[CH]CC=[N+]=[N-] + [H] | 89.5
C-H: C#CC[CH]C=[N+]=[N-] + [H] | 75.1
C-H: C#CCC[C]=[N+]=[N-] + [H] | 96.0

C=CC(C)=[N+]=[N-]

C-C: C=C[C]=[N+]=[N-] + [CH3] | 84.4
C-H: [CH]=CC(C)=[N+]=[N-] + [H] | 112.2
C-H: C=[C]C(C)=[N+]=[N-] + [H] | 89.4
C-H: [CH2]C(C=C)=[N+]=[N-] + [H] | 76.5

C=CCC(C)=[N+]=[N-]

C-C: [CH]=C + [CH2]C(C)=[N+]=[N-] | 70.9
C-C: C=CC[C]=[N+]=[N-] + [CH3] | 85.8
C-H: [CH]=CCC(C)=[N+]=[N-] + [H] | 111.3
C-H: C=[C]CC(C)=[N+]=[N-] + [H] | 107.9
C-H: C=C[CH]C(C)=[N+]=[N-] + [H] | 72.5
C-H: [CH2]C(CC=C)=[N+]=[N-] + [H] | 73.5

C=CCCC=[N+]=[N-]

C-C: [CH]=C + [CH2]CC=[N+]=[N-] | 100.7
C-C: [CH2]C=C + [CH2]C=[N+]=[N-] | 56.5
C-C: [CH2]CC=C + [CH]=[N+]=[N-] | 86.1
C-H: [CH]=CCCC=[N+]=[N-] + [H] | 111.1
C-H: C=[C]CCC=[N+]=[N-] + [H] | 107.8
C-H: C=C[CH]CC=[N+]=[N-] + [H] | 86.0
C-H: C=CC[CH]C=[N+]=[N-] + [H] | 73.8
C-H: C=CCC[C]=[N+]=[N-] + [H] | 95.2

CC(=O)C(C)=[N+]=[N-]

C-C: CC(=O)[C]=[N+]=[N-] + [CH3] | 95.3
C-H: [CH2]C(=O)C(C)=[N+]=[N-] + [H] | 97.2
C-H: [CH2]C(=[N+]=[N-])C(C)=O + [H] | 89.2

CC(=O)OC(C)=[N+]=[N-]

C-C: [CH3] + CC(=[N+]=[N-])O[C]=O | 95.7
C-O: C[C]=O + CC([O])=[N+]=[N-] | 39.9
C-C: CC(=O)O[C]=[N+]=[N-] + [CH3] | 82.3
C-H: [CH2]C(=O)OC(C)=[N+]=[N-] + [H] | 98.5
C-H: [CH2]C(=[N+]=[N-])OC(C)=O + [H] | 69.0

CC(=[N+]=[N-])B(O)O

C-C: [CH3] + [N-]=[N+]=[C]B(O)O | 90.0
B-O: CC([B]O)=[N+]=[N-] + [OH] | 143.7
C-H: [CH2]C(=[N+]=[N-])B(O)O + [H] | 87.6
O-H: CC(=[N+]=[N-])B([O])O + [H] | 110.1

CC(=[N+]=[N-])C(=O)O

C-C: [CH3] + [N-]=[N+]=[C]C(=O)O | 95.9
C-H: [CH2]C(=[N+]=[N-])C(=O)O + [H] | 88.8
O-H: CC(=[N+]=[N-])C([O])=O + [H] | 107.4